Calculated bond lengths and angles (gas phase, atoms numbered as in the SMILES, hydrogens last)

C=C[C@H](CC#N)C[C@@H](C=C)[N+](=O)[O-]

| bond | length (Å) |
| --- | --- |
| C1=C2 | 1.331 |
| C2-C3 | 1.500 |
| C3-C4 | 1.538 |
| C4-C5 | 1.462 |
| C5#N6 | 1.156 |
| C3-C7 | 1.531 |
| C7-C8 | 1.522 |
| C8-C9 | 1.495 |
| C9=C10 | 1.330 |
| C8-N11 | 1.513 |
| N11=O12 | 1.221 |
| N11-O13 | 1.221 |

| angle | value (degrees) |
| --- | --- |
| C1-C2-C3 | 124.5 |
| C2-C3-C4 | 108.8 |
| C2-C3-C7 | 111.5 |
| C4-C3-C7 | 110.4 |
| C3-C4-C5 | 112.7 |
| C4-C5-N6 | 178.7 |
| C3-C7-C8 | 113.5 |
| C7-C8-C9 | 112.4 |
| C7-C8-N11 | 108.0 |
| C9-C8-N11 | 108.5 |
| C8-C9-C10 | 122.4 |
| C8-N11-O12 | 117.0 |
| C8-N11-O13 | 117.5 |
| O12-N11-O13 | 125.4 |

O=C(O)[C@H](Cc1ccncc1)c1cccs1

| bond | length (Å) |
| --- | --- |
| O1=C2 | 1.203 |
| C2-O3 | 1.345 |
| C2-C4 | 1.514 |
| C4-C5 | 1.538 |
| C5-C6 | 1.501 |
| C6:C7 | 1.392 |
| C7:C8 | 1.390 |
| C8:N9 | 1.335 |
| N9:C10 | 1.335 |
| C10:C11 | 1.389 |
| C4-C12 | 1.502 |
| C12:C13 | 1.366 |
| C13:C14 | 1.422 |
| C14:C15 | 1.364 |
| C15:S16 | 1.713 |
| C11:C6 | 1.392 |
| S16:C12 | 1.724 |

| angle | value (degrees) |
| --- | --- |
| O1-C2-O3 | 123.2 |
| O1-C2-C4 | 125.0 |
| O3-C2-C4 | 111.8 |
| C2-C4-C5 | 110.0 |
| C2-C4-C12 | 109.5 |
| C5-C4-C12 | 112.6 |
| C4-C5-C6 | 111.2 |
| C5-C6-C7 | 121.9 |
| C5-C6-C11 | 121.0 |
| C7-C6-C11 | 117.1 |
| C6-C7-C8 | 119.2 |
| C7-C8-N9 | 124.0 |
| C8-N9-C10 | 116.5 |
| N9-C10-C11 | 123.8 |